Computed electron affinities of radicals (isolated molecules, 298.15 K, from a machine-learned potential, ±0.02 eV)

radical	anion	electron affinity (eV)
CC(C)(C)CC([O])CC(F)(F)F	CC(C)(C)CC([O-])CC(F)(F)F	2.520
CC(C)(C)CC([O])CON=O	CC(C)(C)CC([O-])CON=O	2.596
CC(C)(C)CC(O)CP([O])(=O)O	CC(C)(C)CC(O)CP(=O)([O-])O	4.524